**Bonds broken and formed, computed (isolated molecules, 298.15 K, bond dissociation enthalpies in kcal/mol, ±0.5 kcal/mol)**

ONc1nncs1 + Cl (hydrogen chloride) -> ONc1nnc(Cl)s1 + [H][H] (hydrogen); broken C-H in ONc1nncs1 113.5, Cl-H in Cl (hydrogen chloride) 103.0; formed C-Cl in ONc1nnc(Cl)s1 93.7, H-H in [H][H] (hydrogen) 104.1; ΔH 216.5 - 197.8 = 18.7 kcal/mol